Isomers (computed, gas phase, 298.15 K, from a machine-learned potential, ±0.3 kcal/mol)

C18H23NO3S

isomer	enthalpy above the lowest of these (kcal/mol)
CCc1cc(O[C@]23CC[C@H]2SCO3)ccc1NC(=O)C1CCC1	0.0
CCc1cc(O[C@]23CC[C@@H]2SCO3)ccc1NC(=O)C1CCC1	24.7

C15H15F5N4

isomer	enthalpy above the lowest of these (kcal/mol)
Cc1cc(C(C)C)c(/N=C\c2nc[nH]n2)c(C(F)F)c1C(F)(F)F	0.6
Cc1cc(C(C)C)c(/N=C/c2nc[nH]n2)c(C(F)F)c1C(F)(F)F	0.0

C15H19NO2

isomer	enthalpy above the lowest of these (kcal/mol)
O/N=C/[C@H](CCc1ccccc1)[C@@H]1C[C@H]2OC[C@@H]12	0.0
O/N=C/[C@H](CCc1ccccc1)[C@@H]1C[C@@H]2OC[C@H]12	0.1